**Conformers, computed (gas phase, atoms numbered as in the SMILES, hydrogens last, ±0.4 kJ/mol)**

**O=S(=O)(Nc1ccccc1)[C@]12CCCC[C@@H]1C[C@H]2S**

conformer	shape	relative energy (kJ/mol)
1	O1-S2-N4-C5 -176°; S2-N4-C5-C6 -66°; O1-S2-C11-C12 51°; C17-C18-S19-H38 180°; S2 on C11 axial; C18 on C11 equatorial; C17 on C16 equatorial	0.00
2	O1-S2-N4-C5 52°; S2-N4-C5-C6 113°; O1-S2-C11-C12 -177°; C17-C18-S19-H38 39°; S2 on C11 axial; C18 on C11 equatorial; C17 on C16 equatorial	3.46
3	O1-S2-N4-C5 178°; S2-N4-C5-C6 116°; O1-S2-C11-C12 48°; C17-C18-S19-H38 -76°; S2 on C11 axial; C18 on C11 equatorial; C17 on C16 equatorial	5.05
4	O1-S2-N4-C5 -53°; S2-N4-C5-C6 -116°; O1-S2-C11-C12 38°; C17-C18-S19-H38 -68°; S2 on C11 axial; C18 on C11 equatorial; C17 on C16 equatorial	6.23

**O=S(=O)(Nc1ccccc1)[C@]12CCCC[C@@H]1C[C@@H]2S**

conformer	shape	relative energy (kJ/mol)
1	O1-S2-N4-C5 -173°; S2-N4-C5-C6 52°; O1-S2-C11-C12 -178°; C17-C18-S19-H38 144°; S2 on C11 axial; C18 on C11 equatorial; C17 on C16 equatorial	0.00
2	O1-S2-N4-C5 49°; S2-N4-C5-C6 110°; O1-S2-C11-C12 48°; C17-C18-S19-H38 -43°; S2 on C11 axial; C18 on C11 equatorial; C17 on C16 equatorial	5.23
3	O1-S2-N4-C5 167°; S2-N4-C5-C6 -36°; O1-S2-C11-C12 -67°; C17-C18-S19-H38 -160°; S2 on C11 axial; C18 on C11 equatorial; C17 on C16 equatorial	9.51
4	O1-S2-N4-C5 166°; S2-N4-C5-C6 148°; O1-S2-C11-C12 -69°; C17-C18-S19-H38 59°; S2 on C11 axial; C18 on C11 equatorial; C17 on C16 equatorial	13.74
5	O1-S2-N4-C5 45°; S2-N4-C5-C6 -70°; O1-S2-C11-C12 46°; C17-C18-S19-H38 -43°	14.70

**O=S(=O)(Nc1ccccc1)[C@]12CCCC[C@H]1COC2**

conformer	shape	relative energy (kJ/mol)
1	O1-S2-N4-C5 171°; S2-N4-C5-C6 -56°; O1-S2-C11-C12 -63°	0.00
2	O1-S2-N4-C5 -49°; S2-N4-C5-C6 50°; O1-S2-C11-C12 46°; S2 on C11 axial; C19 on C11 equatorial; C17 on C16 axial	1.02
3	O1-S2-N4-C5 -175°; S2-N4-C5-C6 -58°; O1-S2-C11-C12 57°	5.49
4	O1-S2-N4-C5 175°; S2-N4-C5-C6 52°; O1-S2-C11-C12 -63°	5.66
5	O1-S2-N4-C5 -151°; S2-N4-C5-C6 -12°; O1-S2-C11-C12 74°; S2 on C11 axial; C19 on C11 equatorial; C17 on C16 axial	6.20